Relaxed molecules, computed positions (Å). Atoms in the order of the SMILES, hydrogens last

**C=C[C@](N)(O)Cc1ccc(N)cc1**

atom,x (Å),y (Å),z (Å)
C1,2.37,-1.90,-1.75
C2,1.17,-1.41,-1.43
C3,0.23,-2.03,-0.42
N4,0.59,-3.39,-0.17
O5,-1.10,-2.00,-0.95
C6,0.27,-1.27,0.92
C7,-0.16,0.17,0.81
C8,0.76,1.18,0.55
C9,0.37,2.50,0.40
C10,-0.98,2.85,0.50
N11,-1.39,4.17,0.28
C12,-1.91,1.85,0.77
C13,-1.50,0.53,0.92
H14,2.76,-2.79,-1.28
H15,2.98,-1.40,-2.49
H16,0.81,-0.51,-1.90
H17,-0.07,-3.79,0.48
H18,0.52,-3.92,-1.03
H19,-1.37,-1.08,-1.03
H20,1.29,-1.33,1.31
H21,-0.39,-1.80,1.61
H22,1.82,0.93,0.47
H23,1.10,3.27,0.20
H24,-0.69,4.86,0.49
H25,-2.27,4.40,0.71
H26,-2.96,2.10,0.86
H27,-2.24,-0.23,1.14

Double bond: C1=C2
Aromatic bonds: C7:C8, C7:C13, C8:C9, C9:C10, C10:C12, C12:C13

**C/C=C(\O)CN**

atom,x (Å),y (Å),z (Å)
C1,1.98,-1.30,0.76
C2,1.15,-0.08,0.50
C3,0.02,-0.08,-0.21
O4,-0.49,-1.22,-0.75
C5,-0.79,1.15,-0.52
N6,-2.21,0.82,-0.41
H7,2.95,-1.22,0.27
H8,2.17,-1.42,1.82
H9,1.48,-2.19,0.39
H10,1.49,0.87,0.88
H11,-1.42,-1.02,-0.96
H12,-0.46,1.97,0.11
H13,-0.61,1.42,-1.57
H14,-2.78,1.52,-0.86
H15,-2.49,0.78,0.56

Double bond: C2=C3

C2=C3 Z: C1 and O4 on the same side

**CC#CC[C@H](O)[C@@H](O)B(O)O**

atom,x (Å),y (Å),z (Å)
C1,0.84,3.17,2.94
C2,0.25,2.40,1.84
C3,-0.26,1.79,0.94
C4,-0.82,0.98,-0.15
C5,-0.21,-0.42,-0.15
O6,1.19,-0.36,-0.32
C7,-0.76,-1.31,-1.26
O8,-0.63,-0.73,-2.56
B9,0.03,-2.68,-1.29
O10,0.01,-3.47,-0.19
O11,0.69,-3.08,-2.41
H12,1.29,4.09,2.56
H13,1.61,2.60,3.45
H14,0.08,3.44,3.66
H15,-0.60,1.47,-1.10
H16,-1.90,0.91,-0.03
H17,-0.46,-0.91,0.80
H18,1.54,0.24,0.35
H19,-1.81,-1.50,-1.04
H20,-1.23,0.01,-2.65
H21,0.53,-4.27,-0.30
H22,0.61,-2.40,-3.09

Triple bond: C2#C3

C5 [C@H]: H17, O6, C7 anticlockwise seen from C4
C7 [C@@H]: H19, O8, B9 clockwise seen from C5

**CC(C)CC(=O)CF**

atom,x (Å),y (Å),z (Å)
C1,0.21,-0.12,-1.92
C2,-0.32,-0.79,-0.66
C3,-1.77,-1.23,-0.86
C4,-0.23,0.15,0.54
C5,1.17,0.38,1.03
O6,2.14,-0.20,0.62
C7,1.36,1.40,2.14
F8,0.17,1.95,2.56
H9,0.18,-0.81,-2.76
H10,-0.40,0.75,-2.17
H11,1.24,0.20,-1.79
H12,0.29,-1.67,-0.45
H13,-2.15,-1.75,0.01
H14,-1.85,-1.90,-1.72
H15,-2.41,-0.37,-1.05
H16,-0.69,1.12,0.31
H17,-0.80,-0.24,1.39
H18,2.00,2.20,1.78
H19,1.85,0.92,2.99

Double bond: C5=O6